# Conformers (computed, gas phase, atoms numbered as in the SMILES, hydrogens last, ±0.4 kJ/mol)

## CCn1nnnc1C(=O)NC#N

conformer,shape,relative energy (kJ/mol)
1,C1-C2-N3-N4 -98°; N6-C7-C8-O9 180°; C7-C8-N10-C11 180°,0.00
2,C1-C2-N3-N4 1°; N6-C7-C8-O9 180°; C7-C8-N10-C11 -180°,6.12
3,C1-C2-N3-N4 90°; N6-C7-C8-O9 -161°; C7-C8-N10-C11 13°,24.51

## FCc1ccc(-c2cccs2)[nH]1

conformer,shape,relative energy (kJ/mol)
1,F1-C2-C3-C4 -121°; C5-C6-C7-C8 -154°,0.00
2,F1-C2-C3-C4 -114°; C5-C6-C7-C8 -3°,1.66
3,F1-C2-C3-C4 179°; C5-C6-C7-C8 -180°,7.07
4,F1-C2-C3-C4 2°; C5-C6-C7-C8 -180°,14.61
5,F1-C2-C3-C4 0°; C5-C6-C7-C8 0°,14.94

## C=C(C)/C=C/C(=C)Cl

conformer,shape,relative energy (kJ/mol)
1,C1-C2-C4-C5 -180°; C4-C5-C6-C7 180°,0.00
2,C1-C2-C4-C5 -179°; C4-C5-C6-C7 35°,11.29
3,C1-C2-C4-C5 35°; C4-C5-C6-C7 -180°,12.77
4,C1-C2-C4-C5 36°; C4-C5-C6-C7 36°,24.10